## Bond lengths and angles, computed (gas phase, atoms numbered as in the SMILES, hydrogens last)

### O=S(=O)(OCC1CCC1)c1ccccc1

| bond | length (Å) |
| --- | --- |
| O1=S2 | 1.425 |
| S2=O3 | 1.418 |
| S2-O4 | 1.577 |
| O4-C5 | 1.449 |
| C5-C6 | 1.504 |
| C6-C7 | 1.545 |
| C7-C8 | 1.545 |
| C8-C9 | 1.545 |
| S2-C10 | 1.759 |
| C10:C11 | 1.389 |
| C11:C12 | 1.392 |
| C12:C13 | 1.389 |
| C13:C14 | 1.394 |
| C14:C15 | 1.387 |
| C9-C6 | 1.545 |
| C15:C10 | 1.393 |
| C5-H16 | 1.093 |
| C5-H17 | 1.089 |
| C6-H18 | 1.092 |
| C7-H19 | 1.088 |
| C7-H20 | 1.087 |
| C8-H21 | 1.089 |
| C8-H22 | 1.087 |
| C9-H23 | 1.089 |
| C9-H24 | 1.088 |
| C11-H25 | 1.080 |
| C12-H26 | 1.080 |
| C13-H27 | 1.081 |
| C14-H28 | 1.080 |
| C15-H29 | 1.081 |

| angle | value (degrees) |
| --- | --- |
| O1-S2-O3 | 121.7 |
| O1-S2-O4 | 109.2 |
| O1-S2-C10 | 108.3 |
| O3-S2-O4 | 104.7 |
| O3-S2-C10 | 109.2 |
| O4-S2-C10 | 102.1 |
| S2-O4-C5 | 117.0 |
| O4-C5-C6 | 107.7 |
| C5-C6-C7 | 119.8 |
| C5-C6-C9 | 119.2 |
| C7-C6-C9 | 88.5 |
| C6-C7-C8 | 88.0 |
| C7-C8-C9 | 88.4 |
| C8-C9-C6 | 88.1 |

### O=S(=O)(OCO)c1ccccc1

| bond | length (Å) |
| --- | --- |
| O1=S2 | 1.431 |
| S2=O3 | 1.416 |
| S2-O4 | 1.580 |
| O4-C5 | 1.454 |
| C5-O6 | 1.371 |
| S2-C7 | 1.756 |
| C7:C8 | 1.393 |
| C8:C9 | 1.387 |
| C9:C10 | 1.393 |
| C10:C11 | 1.390 |
| C11:C12 | 1.392 |
| C12:C7 | 1.390 |
| C5-H13 | 1.092 |
| C5-H14 | 1.083 |
| O6-H15 | 0.964 |
| C8-H16 | 1.080 |
| C9-H17 | 1.080 |
| C10-H18 | 1.080 |
| C11-H19 | 1.080 |
| C12-H20 | 1.080 |

| angle | value (degrees) |
| --- | --- |
| O1-S2-O3 | 121.6 |
| O1-S2-O4 | 108.0 |
| O1-S2-C7 | 108.0 |
| O3-S2-O4 | 105.5 |
| O3-S2-C7 | 109.3 |
| O4-S2-C7 | 102.9 |
| S2-O4-C5 | 115.6 |
| O4-C5-O6 | 112.0 |
| S2-C7-C8 | 118.7 |
| S2-C7-C12 | 119.7 |
| C8-C7-C12 | 121.6 |
| C7-C8-C9 | 118.9 |
| C8-C9-C10 | 120.1 |
| C9-C10-C11 | 120.4 |

### O=S(=O)(OCc1ccncc1)c1ccccc1

| bond | length (Å) |
| --- | --- |
| O1=S2 | 1.426 |
| S2=O3 | 1.418 |
| S2-O4 | 1.591 |
| O4-C5 | 1.447 |
| C5-C6 | 1.501 |
| C6:C7 | 1.392 |
| C7:C8 | 1.387 |
| C8:N9 | 1.338 |
| N9:C10 | 1.333 |
| C10:C11 | 1.392 |
| S2-C12 | 1.755 |
| C12:C13 | 1.393 |
| C13:C14 | 1.388 |
| C14:C15 | 1.393 |
| C15:C16 | 1.390 |
| C16:C17 | 1.391 |
| C11:C6 | 1.388 |
| C17:C12 | 1.389 |
| C5-H18 | 1.087 |
| C5-H19 | 1.087 |
| C7-H20 | 1.082 |
| C8-H21 | 1.082 |
| C10-H22 | 1.082 |
| C11-H23 | 1.082 |
| C13-H24 | 1.081 |
| C14-H25 | 1.080 |
| C15-H26 | 1.081 |
| C16-H27 | 1.080 |
| C17-H28 | 1.080 |

| angle | value (degrees) |
| --- | --- |
| O1-S2-O3 | 122.0 |
| O1-S2-O4 | 108.4 |
| O1-S2-C12 | 108.9 |
| O3-S2-O4 | 104.3 |
| O3-S2-C12 | 108.7 |
| O4-S2-C12 | 102.8 |
| S2-O4-C5 | 118.3 |
| O4-C5-C6 | 112.5 |
| C5-C6-C7 | 121.2 |
| C5-C6-C11 | 120.9 |
| C7-C6-C11 | 117.9 |
| C6-C7-C8 | 118.8 |
| C7-C8-N9 | 123.8 |
| C8-N9-C10 | 116.9 |

### Brc1cccnc1Br

| bond | length (Å) |
| --- | --- |
| Br1-C2 | 1.876 |
| C2:C3 | 1.388 |
| C3:C4 | 1.388 |
| C4:C5 | 1.386 |
| C5:N6 | 1.336 |
| N6:C7 | 1.319 |
| C7-Br8 | 1.885 |
| C7:C2 | 1.398 |
| C3-H9 | 1.080 |
| C4-H10 | 1.079 |
| C5-H11 | 1.081 |

| angle | value (degrees) |
| --- | --- |
| Br1-C2-C3 | 119.1 |
| Br1-C2-C7 | 122.8 |
| C3-C2-C7 | 118.1 |
| C2-C3-C4 | 118.9 |
| C3-C4-C5 | 118.4 |
| C4-C5-N6 | 123.1 |
| C5-N6-C7 | 118.3 |
| N6-C7-Br8 | 115.9 |
| N6-C7-C2 | 123.2 |
| Br8-C7-C2 | 120.9 |